Calculated positions (Å) and forces (eV/Å, ±0.009), distorted molecules. Atoms in the order of the SMILES, hydrogens last

C=C[C@@H](C)N/C=C/OC(F)(F)F

Energy above the relaxed shape: 5.723 eV

atom,x (Å),y (Å),z (Å),Fx (eV/Å),Fy (eV/Å),Fz (eV/Å)
C1,-2.239,1.815,0.620,-14.966,1.252,-5.974
C2,-1.229,1.667,1.198,14.863,-1.046,2.473
C3,0.169,1.656,0.318,-2.830,-3.711,1.624
C4,1.090,2.652,0.592,3.479,5.615,2.849
N5,0.831,0.399,0.600,5.667,0.870,1.714
C6,0.281,-0.706,0.338,-5.419,-11.022,-1.968
C7,0.831,-2.027,-0.197,0.056,6.594,2.210
O8,0.065,-3.195,-0.297,0.394,1.932,1.598
C9,-0.066,-3.559,-1.512,3.574,0.130,-6.369
F10,-0.596,-4.657,-1.640,-5.898,-4.961,1.659
F11,-0.537,-2.748,-2.499,-1.296,1.350,1.800
F12,1.073,-3.967,-2.236,3.236,1.723,1.182
H13,-3.271,1.838,1.147,1.770,0.011,-0.600
H14,-2.436,1.817,-0.485,0.857,0.245,1.091
H15,-0.853,1.541,2.161,-0.636,-0.023,1.921
H16,0.033,1.432,-0.662,-1.648,1.056,-3.398
H17,1.338,2.620,1.717,-0.301,-0.016,-1.374
H18,0.617,3.710,0.500,1.111,-1.653,-0.361
H19,2.143,2.568,0.113,-2.034,0.236,0.281
H20,1.881,0.237,0.393,-1.973,1.557,0.503
H21,-0.902,-0.857,0.601,2.845,0.747,-0.767
H22,1.919,-2.009,-0.395,-0.849,-0.889,-0.093

C=C[C@@H](OC/C=C/C(C)(C)C)C(N)=O

Energy above the relaxed shape: 1.317 eV

atom,x (Å),y (Å),z (Å),Fx (eV/Å),Fy (eV/Å),Fz (eV/Å)
C1,2.456,-2.527,-2.099,1.572,0.697,-7.033
C2,1.882,-2.505,-1.011,3.013,-3.245,10.829
C3,0.638,-2.128,-0.429,-1.782,0.874,-0.766
O4,-0.112,-1.730,-1.554,-1.193,0.516,-0.013
C5,-1.171,-0.828,-1.223,-0.093,-0.029,-0.073
C6,-0.659,0.521,-0.833,-0.006,-0.001,0.022
C7,-0.851,1.042,0.380,0.016,-0.010,-0.025
C8,-0.375,2.377,0.888,-0.001,-0.011,-0.011
C9,-1.597,3.182,1.338,0.002,0.031,0.002
C10,0.391,3.161,-0.170,-0.014,-0.028,-0.017
C11,0.532,2.126,2.096,0.021,0.010,0.014
C12,-0.030,-3.269,0.347,0.235,-0.275,0.124
N13,-0.973,-3.946,-0.346,0.023,0.054,-0.040
O14,0.299,-3.526,1.489,-0.078,0.085,-0.111
H15,3.450,-2.876,-2.340,-0.140,-0.011,0.349
H16,1.844,-2.134,-2.896,0.297,0.035,-0.757
H17,2.612,-2.982,-0.047,-2.009,1.289,-2.481
H18,0.741,-1.303,0.283,0.192,-0.036,-0.021
H19,-1.776,-0.770,-2.125,-0.051,0.029,-0.024
H20,-1.788,-1.247,-0.420,0.003,0.008,-0.011
H21,-0.099,1.057,-1.590,0.007,0.005,-0.005
H22,-1.409,0.452,1.104,-0.007,0.003,0.010
H23,-1.285,4.136,1.768,-0.004,-0.023,-0.007
H24,-2.165,2.639,2.094,-0.002,-0.004,0.013
H25,-2.259,3.386,0.496,-0.001,0.004,-0.005
H26,1.276,2.619,-0.502,-0.003,0.004,0.003
H27,-0.234,3.366,-1.040,0.009,0.001,0.004
H28,0.716,4.116,0.244,0.008,0.020,0.007
H29,0.856,3.074,2.527,-0.003,-0.006,0.001
H30,1.417,1.559,1.806,-0.004,0.005,-0.002
H31,0.007,1.563,2.869,-0.006,-0.003,0.003
H32,-1.103,-3.745,-1.321,0.005,0.003,0.009
H33,-1.353,-4.783,0.057,-0.005,0.008,0.014

C#C/C=C/C(=O)OCc1ccc(F)cc1

Energy above the relaxed shape: 1.543 eV

atom,x (Å),y (Å),z (Å),Fx (eV/Å),Fy (eV/Å),Fz (eV/Å)
C1,2.834,-2.767,-4.522,0.003,-0.002,-0.002
C2,1.969,-2.247,-3.858,0.030,-0.016,-0.028
C3,0.929,-1.658,-3.091,-0.015,0.021,0.019
C4,1.082,-0.527,-2.389,-0.035,0.005,0.002
C5,-0.062,0.015,-1.625,0.096,-0.049,-0.073
O6,-1.159,-0.484,-1.566,-0.070,-0.005,0.041
O7,0.286,1.155,-1.005,-0.033,0.034,0.093
C8,-0.746,1.759,-0.193,0.037,0.055,-0.099
C9,-0.774,1.170,1.185,-0.005,-0.078,0.089
C10,-1.652,0.134,1.502,0.153,0.201,-0.100
C11,-1.662,-0.423,2.775,-0.122,-0.605,1.100
C12,-0.778,0.070,3.717,0.024,-1.118,2.652
F13,-0.781,-0.624,5.317,0.008,2.069,-4.760
C14,0.108,1.096,3.439,0.083,-0.427,1.192
C15,0.100,1.643,2.163,-0.126,-0.058,-0.191
H16,3.599,-3.217,-5.105,-0.019,0.009,0.018
H17,-0.036,-2.150,-3.077,0.000,-0.005,-0.001
H18,2.015,0.013,-2.359,0.014,0.009,0.001
H19,-0.473,2.811,-0.160,-0.021,-0.024,0.009
H20,-1.703,1.639,-0.694,0.000,0.002,0.014
H21,-2.320,-0.244,0.741,-0.002,-0.037,0.063
H22,-2.335,-1.224,3.040,-0.008,0.017,-0.058
H23,0.776,1.452,4.209,0.009,0.029,-0.051
H24,0.784,2.448,1.925,0.000,-0.029,0.070

CC(C)C1=CC1

Energy above the relaxed shape: 3.209 eV

atom,x (Å),y (Å),z (Å),Fx (eV/Å),Fy (eV/Å),Fz (eV/Å)
C1,-1.380,1.271,-0.369,-2.230,-4.028,1.011
C2,-0.710,-0.170,0.127,-0.317,6.329,0.438
C3,-0.589,0.055,1.647,5.379,-7.067,-3.223
C4,0.535,-0.364,-0.572,3.930,0.743,-3.470
C5,1.554,-0.103,-1.526,-4.137,0.355,3.696
C6,1.589,-1.378,-0.586,1.510,7.591,1.934
H7,-1.491,1.255,-1.419,-0.633,-0.094,-1.175
H8,-2.348,1.487,0.189,0.968,-0.616,-0.933
H9,-0.791,2.057,-0.170,2.602,2.561,1.018
H10,-1.327,-0.922,-0.195,-1.850,-1.953,-0.084
H11,-0.041,-1.028,1.985,-1.286,2.467,-0.386
H12,-1.457,-0.035,2.062,-4.993,0.498,2.776
H13,0.151,0.697,1.927,1.151,2.394,0.683
H14,1.900,0.805,-2.089,-0.057,-1.568,0.561
H15,2.377,-1.440,0.093,1.026,0.502,1.909
H16,1.592,-2.182,-1.032,-1.064,-8.112,-4.757